Calculated positions (Å) and forces (eV/Å, ±0.009), a distorted molecule. Atoms in the order of the SMILES, hydrogens last

**CC(=O)CCC(=O)OC(=O)CC(F)(F)F**

Energy above the relaxed shape: 1.379 eV

{"atoms": ["C", "C", "O", "C", "C", "C", "O", "O", "C", "O", "C", "C", "F", "F", "F", "H", "H", "H", "H", "H", "H", "H", "H", "H"],
 "positions": [[-1.502, 1.396, -2.828], [-0.663, 0.485, -1.978], [0.178, 0.908, -1.212], [-0.924, -1.001, -2.099], [0.038, -1.805, -1.243], [-0.106, -1.413, 0.201], [-1.137, -1.119, 0.737], [1.084, -1.493, 0.859], [1.252, -0.858, 2.087], [1.926, -1.381, 2.912], [0.634, 0.515, 2.181], [1.372, 1.486, 2.921], [0.825, 2.634, 3.12], [2.65, 1.511, 2.898], [1.226, 0.974, 4.427], [-1.22, 2.429, -2.655], [-1.376, 1.145, -3.881], [-2.555, 1.254, -2.585], [-0.849, -1.291, -3.148], [-1.956, -1.184, -1.795], [-0.184, -2.871, -1.32], [1.069, -1.652, -1.549], [-0.404, 0.417, 2.49], [0.646, 1.0, 1.207]],
 "forces": [[0.007, -0.022, 0.013], [-0.033, 0.019, -0.02], [0.022, 0.016, 0.024], [-0.004, -0.022, -0.014], [0.026, -0.015, -0.005], [0.027, -0.045, -0.036], [-0.019, 0.046, 0.05], [-0.075, 0.067, -0.025], [0.406, -0.117, 0.249], [-0.098, 0.066, -0.144], [-0.598, -0.342, -2.513], [-0.305, -1.877, 8.664], [-0.156, 1.448, -1.63], [1.227, 0.647, -1.804], [-0.104, 0.303, -2.248], [0.005, 0.011, -0.005], [-0.003, 0.003, 0.0], [0.004, -0.005, -0.005], [-0.004, 0.001, 0.012], [-0.005, 0.005, -0.003], [0.002, 0.018, 0.003], [-0.016, -0.005, 0.004], [0.199, 0.314, 0.213], [-0.506, -0.516, -0.781]]}